Heats of reaction (calculated, isolated molecules, 298.15 K, from a machine-learned potential, ±0.6 kcal/mol)

reaction: type | ΔH (kcal/mol)
CCNS(=O)(=O)CC + methane, C = ethane, CC + CCS(=O)(=O)NC: exchange of groups with methane | 4.8
CCNS(=O)(=O)CC + chlorine, ClCl = CCS(=O)(=O)NC(C)Cl + hydrogen chloride, Cl: chlorination of a saturated carbon | -32.6
CCNS(=O)(=O)CC + chlorine, ClCl = CCS(=O)(=O)NCCCl + hydrogen chloride, Cl: chlorination of a saturated carbon | -28.9
CCNS(=O)(=O)CC + methane, C = ethane, CC + CCNS(C)(=O)=O: exchange of groups with methane | 3.8
CCNS(=O)(=O)CC#N + water, O = CCNS(=O)(=O)CC(N)=O: addition of water to the C≡N bond | -22.3
CCNS(=O)(=O)CC#N + chlorine, ClCl = CC(Cl)NS(=O)(=O)CC#N + hydrogen chloride, Cl: chlorination of a saturated carbon | -32.5
CCNS(=O)(=O)CC#N + methane, C = acetonitrile, CC#N + CCNS(C)(=O)=O: exchange of groups with methane | -3.4
CCNS(=O)(=O)CC#N + chlorine, ClCl = N#CCS(=O)(=O)NCCCl + hydrogen chloride, Cl: chlorination of a saturated carbon | -28.9
CCNS(=O)(=O)CC(=O)OC + water, O = CCNS(=O)(=O)CC(=O)O + methanol, CO: hydrolysis of the C(=O)-O bond | 5.9
CCNS(=O)(=O)CC(=O)OC + methane, C = CCNS(=O)(=O)CC + methyl formate, COC=O: exchange of groups with methane | 6.7
CCNS(=O)(=O)CC(=O)OC + chlorine, ClCl = CCNS(=O)(=O)C(Cl)C(=O)OC + hydrogen chloride, Cl: chlorination of a saturated carbon | -22.1
CCNS(=O)(=O)CC(=O)OC + chlorine, ClCl = COC(=O)CS(=O)(=O)NCCCl + hydrogen chloride, Cl: chlorination of a saturated carbon | -27.3
CCNS(=O)(=O)CC(C)(C)C + methane, C = neopentane, CC(C)(C)C + CCNS(C)(=O)=O: exchange of groups with methane | 1.3
CCNS(=O)(=O)CC(C)(C)C + chlorine, ClCl = CCNS(=O)(=O)CC(C)(C)CCl + hydrogen chloride, Cl: chlorination of a saturated carbon | -29.9
CCNS(=O)(=O)CC(C)(C)C + chlorine, ClCl = CC(Cl)NS(=O)(=O)CC(C)(C)C + hydrogen chloride, Cl: chlorination of a saturated carbon | -33.4
CCNS(=O)(=O)CC(C)(C)C + methane, C = ethane, CC + CNS(=O)(=O)CC(C)(C)C: exchange of groups with methane | 4.7
CCNS(=O)(=O)CC1CC1 + hydrogen, [H][H] = CCCCS(=O)(=O)NCC: opening of the three-membered ring with hydrogen | -35.5
CCNS(=O)(=O)CC1CC1 + hydrogen, [H][H] = CCNS(=O)(=O)CC(C)C: opening of the three-membered ring with hydrogen | -36.6
CCNS(=O)(=O)CC1CC1 + chlorine, ClCl = O=S(=O)(CC1CC1)NCCCl + hydrogen chloride, Cl: chlorination of a saturated carbon | -29.1
CCNS(=O)(=O)CC1CC1 + methane, C = ethane, CC + CNS(=O)(=O)CC1CC1: exchange of groups with methane | 4.9
CCNS(=O)(=O)CC1CC1 + chlorine, ClCl = CCNS(=O)(=O)CC1CC1Cl + hydrogen chloride, Cl: chlorination of a saturated carbon | -28.1
CCNS(=O)(=O)CC1CC1 + methane, C = methylcyclopropane, CC1CC1 + CCNS(C)(=O)=O: exchange of groups with methane | 4.1
CCNS(=O)(=O)CC=O + methane, C = acetaldehyde, CC=O + CCNS(C)(=O)=O: exchange of groups with methane | 0.1
CCNS(=O)(=O)CC=O + hydroxylamine, NO = CCNS(=O)(=O)CC=NO + water, O: oxime formation | -14.7
CCNS(=O)(=O)CC=O + hydrogen, [H][H] = CCNS(=O)(=O)CCO: hydrogenation of the C=O bond | -20.8
CCNS(=O)(=O)CC=O + hydrogen peroxide, OO = CCNS(=O)(=O)CC(=O)O + water, O: oxidation of the C(=O)-H group with hydrogen peroxide | -88.3
CCNS(=O)(=O)CC=O + methylamine, CN = CCNS(=O)(=O)CC=NC + water, O: imine formation with methylamine | -7.5
CCNS(=O)(=O)CC=O + hydrogen cyanide, C#N = CCNS(=O)(=O)CC(O)C#N: addition of hydrogen cyanide to the carbonyl group | -16.9
CCNS(=O)(=O)CC=O + chlorine, ClCl = CCNS(=O)(=O)C(Cl)C=O + hydrogen chloride, Cl: chlorination of a saturated carbon | -23.4
CCNS(=O)(=O)CC=O + chlorine, ClCl = O=CCS(=O)(=O)NCCCl + hydrogen chloride, Cl: chlorination of a saturated carbon | -27.8
CCNS(=O)(=O)CCc1ccccc1 + methane, C = ethane, CC + CNS(=O)(=O)CCc1ccccc1: exchange of groups with methane | 7.2
CCNS(=O)(=O)CCc1ccccc1 + methane, C = CCNS(C)(=O)=O + ethylbenzene, CCc1ccccc1: exchange of groups with methane | 6.0
CCNS(=O)(=O)CCc1ccccc1 + nitric acid, O[N+](=O)[O-] = CCNS(=O)(=O)CCc1cccc([N+](=O)[O-])c1 + water, O: nitration of the aromatic ring with nitric acid | -27.9
CCNS(=O)(=O)CCc1ccccc1 + chlorine, ClCl = CCNS(=O)(=O)CCc1ccccc1Cl + hydrogen chloride, Cl: chlorination of the aromatic ring | -30.2
CCNS(=O)(=O)CCc1ccccc1 + nitric acid, O[N+](=O)[O-] = CCNS(=O)(=O)CCc1ccc([N+](=O)[O-])cc1 + water, O: nitration of the aromatic ring with nitric acid | -27.8
CCNS(=O)(=O)CCc1ccccc1 + chlorine, ClCl = CCNS(=O)(=O)CCc1cccc(Cl)c1 + hydrogen chloride, Cl: chlorination of the aromatic ring | -29.5
CCNS(=O)(=O)CCc1ccccc1 + chlorine, ClCl = CCNS(=O)(=O)C(Cl)Cc1ccccc1 + hydrogen chloride, Cl: chlorination of a saturated carbon | -24.8
CCNS(=O)(=O)CCc1ccccc1 + chlorine, ClCl = CC(Cl)NS(=O)(=O)CCc1ccccc1 + hydrogen chloride, Cl: chlorination of a saturated carbon | -30.4
CCNS(=O)(=O)CCl + water, O = CCNS(=O)(=O)CO + hydrogen chloride, Cl: exchange of chlorine for hydroxyl | 1.8
CCNS(=O)(=O)CCl + chlorine, ClCl = CC(Cl)NS(=O)(=O)CCl + hydrogen chloride, Cl: chlorination of a saturated carbon | -30.1
CCNS(=O)(=O)CCl + chlorine, ClCl = O=S(=O)(CCl)NCCCl + hydrogen chloride, Cl: chlorination of a saturated carbon | -28.0
CCNS(=O)(=O)CCl + methane, C = ethane, CC + CNS(=O)(=O)CCl: exchange of groups with methane | 4.7
CCNS(=O)(=O)CN(C)C + chlorine, ClCl = CC(Cl)NS(=O)(=O)CN(C)C + hydrogen chloride, Cl: chlorination of a saturated carbon | -32.0
CCNS(=O)(=O)CN(C)C + methane, C = ethane, CC + CNS(=O)(=O)CN(C)C: exchange of groups with methane | 4.6
CCNS(=O)(=O)CN(C)C + chlorine, ClCl = CCNS(=O)(=O)CN(C)CCl + hydrogen chloride, Cl: chlorination of a saturated carbon | -33.4
CCNS(=O)(=O)CNC(C)=O + chlorine, ClCl = CCNS(=O)(=O)CNC(=O)CCl + hydrogen chloride, Cl: chlorination of a saturated carbon | -25.8
CCNS(=O)(=O)CNC(C)=O + methane, C = ethane, CC + CCNS(=O)(=O)CNC=O: exchange of groups with methane | 9.4
CCNS(=O)(=O)CNC(C)=O + chlorine, ClCl = CC(=O)NCS(=O)(=O)NCCCl + hydrogen chloride, Cl: chlorination of a saturated carbon | -26.6
CCNS(=O)(=O)CNC(C)=O + water, O = acetic acid, CC(=O)O + CCNS(=O)(=O)CN: hydrolysis of the C(=O)-N bond | 5.0
CCNS(=O)(=O)CS(C)(=O)=O + chlorine, ClCl = CCNS(=O)(=O)CS(=O)(=O)CCl + hydrogen chloride, Cl: chlorination of a saturated carbon | -22.5
CCNS(=O)(=O)CS(C)(=O)=O + methane, C = ethane, CC + CNS(=O)(=O)CS(C)(=O)=O: exchange of groups with methane | 4.7
CCNS(=O)(=O)CS(C)(=O)=O + chlorine, ClCl = CCNS(=O)(=O)C(Cl)S(C)(=O)=O + hydrogen chloride, Cl: chlorination of a saturated carbon | -20.9
CCNS(=O)(=O)CSC + hydrogen peroxide, OO = CCNS(=O)(=O)CS(C)=O + water, O: oxidation of the sulfur atom with hydrogen peroxide | -50.8
CCNS(=O)(=O)CSC + chlorine, ClCl = CSCS(=O)(=O)NC(C)Cl + hydrogen chloride, Cl: chlorination of a saturated carbon | -30.5
CCNS(=O)(=O)CSC + methane, C = ethane, CC + CNS(=O)(=O)CSC: exchange of groups with methane | 4.7
CCNS(=O)(=O)CSC + chlorine, ClCl = CSCS(=O)(=O)NCCCl + hydrogen chloride, Cl: chlorination of a saturated carbon | -27.2